**Reaction thermochemistry (calculated, gas phase, 298.15 K, from a machine-learned potential, ±0.03 eV)**

reaction	type	heat of reaction (eV)
Cc1cc(C#N)co1 + O[N+](=O)[O-] (nitric acid) = Cc1occ(C#N)c1[N+](=O)[O-] + O (water)	nitration of the aromatic ring with nitric acid	-1.004
Cc1cc(C#N)co1 + C (methane) = C#N (hydrogen cyanide) + Cc1coc(C)c1	exchange of groups with methane	0.390